Electron affinities of radicals (calculated, gas phase, 298.15 K, machine-learned potential, ±0.02 eV)

radical              anion                 electron affinity (eV)
C=C[C](C=O)C(C)C     C=C[C-](C=O)C(C)C     2.012
C=C[C](C=O)C(F)(F)F  C=C[C-](C=O)C(F)(F)F  2.701